**Conformers of O=C(c1c[nH]c(NO)n1)[C@@H](O)C(=O)n1nnc2c1CC[C@@](F)(Cl)C2 (calculated, isolated molecules, atoms numbered as in the SMILES, hydrogens last, ±0.4 kJ/mol)**

conformer: shape | energy above the lowest (kJ/mol)
1: O1-C2-C3-C4 -1°; N5-C6-N7-O8 -34°; C6-N7-O8-H28 133°; O1-C2-C10-O11 14°; C2-C10-O11-H30 -4°; hydrogen bond O11-H···O1 1.96 Å | 0.00
2: O1-C2-C3-C4 -2°; N5-C6-N7-O8 -28°; C6-N7-O8-H28 130°; O1-C2-C10-O11 91°; C2-C10-O11-H30 128°; hydrogen bond O11-H···O13 2.02 Å | 8.50
3: O1-C2-C3-C4 -2°; N5-C6-N7-O8 -32°; C6-N7-O8-H28 132°; O1-C2-C10-O11 -175°; C2-C10-O11-H30 5°; hydrogen bond O11-H···N9 1.85 Å | 9.32
4: O1-C2-C3-C4 -3°; N5-C6-N7-O8 29°; C6-N7-O8-H28 -131°; O1-C2-C10-O11 -177°; C2-C10-O11-H30 7°; hydrogen bond O11-H···N9 1.84 Å | 9.92
5: O1-C2-C3-C4 -2°; N5-C6-N7-O8 -35°; C6-N7-O8-H28 133°; O1-C2-C10-O11 143°; C2-C10-O11-H30 56°; hydrogen bond O11-H···N9 1.96 Å | 13.53